**Bond strengths (computed, gas phase, 298.15 K, machine-learned potential, ±0.5 kcal/mol)**

CP(C)c1[nH]ncc1N

bond	radicals formed	bond dissociation enthalpy (kcal/mol)
C-H	CP(C)c1[nH]n[c]c1N + [H]	117.1
C-N	CP(C)c1[c]cn[nH]1 + [NH2]	106.9
C-H	[CH2]P(C)c1[nH]ncc1N + [H]	96.5
C-P	C[P]C + Nc1[c][nH]nc1	95.8
N-H	CP(C)C1=C(N)C=N[N]1 + [H]	91.0
N-H	CP(C)c1[nH]ncc1[NH] + [H]	85.4
C-P	[CH3] + C[P]c1[nH]ncc1N	68.5

CC(=O)N(C)CB(O)O

bond	radicals formed	bond dissociation enthalpy (kcal/mol)
B-O	CC(=O)N(C)C[B]O + [OH]	150.1
O-H	CC(=O)N(C)CB([O])O + [H]	113.3
C-H	[CH2]C(=O)N(C)CB(O)O + [H]	98.8
C-B	[CH2]N(C)C(C)=O + O[B]O	97.7
C-H	[CH2]N(CB(O)O)C(C)=O + [H]	92.0
C-N	C[C]=O + C[N]CB(O)O	91.0
C-C	[CH3] + CN([C]=O)CB(O)O	88.3
C-N	C[N]C(C)=O + [CH2]B(O)O	87.6
C-H	CC(=O)N(C)[CH]B(O)O + [H]	87.4
C-N	CC(=O)[N]CB(O)O + [CH3]	85.7

CSC(=O)CO

bond	radicals formed	bond dissociation enthalpy (kcal/mol)
O-H	CSC(=O)C[O] + [H]	107.3
C-H	[CH2]SC(=O)CO + [H]	96.2
C-O	[CH2]C(=O)SC + [OH]	89.3
C-H	CSC(=O)[CH]O + [H]	82.3
C-C	CS[C]=O + [CH2]O	80.0
C-S	[CH3] + O=C([S])CO	78.3
C-S	C[S] + O=[C]CO	76.3

CC(=O)ONCCN

bond	radicals formed	bond dissociation enthalpy (kcal/mol)
N-H	CC(=O)ONCC[NH] + [H]	101.1
C-H	[CH2]C(=O)ONCCN + [H]	99.2
C-H	CC(=O)ON[CH]CN + [H]	95.4
C-C	[CH3] + NCCNO[C]=O	94.3
C-H	CC(=O)ONC[CH]N + [H]	91.9
N-H	CC(=O)O[N]CCN + [H]	88.7
C-N	[CH2]CNOC(C)=O + [NH2]	87.6
C-C	[CH2]NOC(C)=O + [CH2]N	80.2
C-N	CC(=O)O[NH] + [CH2]CN	77.1
C-O	C[C]=O + NCCN[O]	69.6
N-O	CC([O])=O + [NH]CCN	57.2

O=[N+]([O-])CNCc1ccccc1

bond	radicals formed	bond dissociation enthalpy (kcal/mol)
C-H	O=[N+]([O-])CNCc1[c]cccc1 + [H]	113.3
C-H	O=[N+]([O-])CNCc1cc[c]cc1 + [H]	113.0
C-H	O=[N+]([O-])CNCc1c[c]ccc1 + [H]	112.7
N-H	O=[N+]([O-])C[N]Cc1ccccc1 + [H]	102.7
C-C	[CH2]NC[N+](=O)[O-] + [c]1ccccc1	97.8
C-N	[CH2][N+](=O)[O-] + [NH]Cc1ccccc1	88.6
C-H	O=[N+]([O-])[CH]NCc1ccccc1 + [H]	85.0
C-H	O=[N+]([O-])CN[CH]c1ccccc1 + [H]	83.9
C-N	[NH]C[N+](=O)[O-] + [CH2]c1ccccc1	74.2
C-N	O=[N+][O-] + [CH2]NCc1ccccc1	58.7

C=CCSCSC

bond	radicals formed	bond dissociation enthalpy (kcal/mol)
C-H	[CH]=CCSCSC + [H]	109.9
C-H	C=[C]CSCSC + [H]	107.4
C-C	[CH]=C + [CH2]SCSC	93.5
C-H	[CH2]SCSCC=C + [H]	92.6
C-H	C=CCS[CH]SC + [H]	89.3
C-H	C=C[CH]SCSC + [H]	84.0
C-S	C=CCSC[S] + [CH3]	72.6
C-S	C=CC[S] + [CH2]SC	67.3
C-S	[CH2]SCC=C + C[S]	65.8
C-S	[CH2]C=C + CSC[S]	59.5